**Geometry (calculated, isolated molecules, Å, at the energy minimum)**

C=C(C=O)/C=C/c1ccncc1, C10H9NO:

21
C=C(C=O)/C=C/c1ccncc1 C10H9NO
C -0.7577 1.8931 -1.6223
H -1.6227 -0.1465 0.0022
H -2.6150 2.6663 -2.4431
C -0.3956 -2.0322 1.3946
H 1.0538 1.0838 -0.8091
C 0.2343 -0.9319 0.8130
C -0.1154 2.8282 -2.3474
H 0.9613 2.9201 -2.3268
C 1.6014 -0.7867 1.0646
H 3.3100 -1.6253 2.0484
H -1.4535 -2.1977 1.2433
H -0.1342 -3.7801 2.6141
O -3.0010 1.1407 -1.1938
N 1.6523 -2.7898 2.3978
H -0.6657 3.5178 -2.9729
C -0.0230 0.9584 -0.7786
C 2.2515 -1.7278 1.8471
C -0.5512 -0.0095 -0.0107
C 0.3456 -2.9209 2.1635
H 2.1609 0.0493 0.6706
C -2.2361 1.8904 -1.7544

Rotational constants (GHz): 2.514, 0.432, 0.370

CN(/C=C/C(F)(F)F)CF, C5H7F4N:

17
CN(/C=C/C(F)(F)F)CF C5H7F4N
N -0.1332 1.0129 0.2953
C 0.7074 -2.6334 -0.0743
C 0.3715 1.6077 -0.9257
F 0.0395 -2.9866 1.0314
H -0.5273 -0.7362 1.3323
C -0.0423 -0.3512 0.4459
H 1.0895 -0.8731 -1.2859
C -1.1744 1.6808 0.9671
H 0.2713 2.6873 -0.8577
F 0.2306 -3.3854 -1.0795
F 1.9838 -3.0186 0.1020
H -0.9481 2.7405 1.0524
H -1.3349 1.2322 1.9442
F -2.3866 1.5931 0.2758
H 1.4253 1.3618 -1.0444
H -0.1758 1.2554 -1.8028
C 0.6034 -1.1874 -0.3761

Rotational constants (GHz): 2.670, 0.580, 0.544

CCc1cccc2c1C[C@H]([Si](C)(C)C)N2, C13H21NSi:

36
CCc1cccc2c1C[C@H]([Si](C)(C)C)N2 C13H21NSi
H 1.9992 -1.2820 1.2069
C 4.0566 0.5523 -0.3677
H -3.0747 1.2871 0.9317
H 1.2872 0.9966 1.3049
C -3.8558 0.0960 -0.6823
H 1.9397 -0.9917 -2.3778
C 2.1732 2.8297 -1.1842
C -2.6542 -1.8713 1.8811
H -3.0127 0.2482 -1.3556
H 2.3559 3.3632 -0.2502
H 0.4314 -3.3031 2.0936
H -0.5535 0.4588 -1.0549
C -1.6641 -2.7920 2.2081
H 4.1634 -0.5244 -0.2251
C -3.4278 0.2658 0.7747
Si 2.3347 0.9821 -0.9543
C -2.3503 -0.7069 1.1658
H -1.9274 -3.6815 2.7639
C 1.1096 0.4400 0.3715
C -1.0258 -0.4996 0.8056
C 1.9592 0.0855 -2.5456
C -0.3816 0.6134 0.0157
H 2.8876 3.1980 -1.9218
H 2.7185 0.2999 -3.2993
H -4.6348 0.8100 -0.9479
C -0.3364 -2.5855 1.8383
N 1.2100 -1.0167 0.6380
H -3.6765 -2.0516 2.1873
H -4.2901 0.1251 1.4274
H -4.2390 -0.9094 -0.8529
C -0.0355 -1.4247 1.1398
H 4.2879 1.0441 0.5786
H 1.1731 3.0954 -1.5308
H -0.7483 1.6071 0.2695
H 4.8084 0.8631 -1.0947
H 0.9929 0.3791 -2.9572

Rotational constants (GHz): 0.928, 0.317, 0.262

CN(C)c1cnc(Cl)nc1F, C6H7ClFN3:

18
CN(C)c1cnc(Cl)nc1F C6H7ClFN3
H 2.2263 0.0805 -1.0492
H 0.6584 0.4850 2.3354
N 0.8869 -0.5082 0.4620
C 2.1193 0.1432 0.0272
H 2.9611 -0.3697 0.4870
H -0.0736 -1.1319 2.2119
C -0.2690 -0.1341 -0.2227
C 0.7728 -0.5199 1.9077
N -2.5535 0.6351 -0.2992
H 2.1437 1.1970 0.3294
C -1.4329 0.3382 0.3776
Cl -3.9024 0.8645 -2.5065
H -1.4840 0.4787 1.4471
C -0.3979 -0.2873 -1.6144
N -1.4605 0.0083 -2.3052
H 1.6796 -0.9602 2.3151
F 0.6205 -0.7851 -2.3038
C -2.4947 0.4660 -1.5995

Rotational constants (GHz): 2.196, 0.570, 0.468

CC(=O)[C@H]1C(=O)NC(=O)[C@@H]1OC(F)(F)F, C7H6F3NO4:

21
CC(=O)[C@H]1C(=O)NC(=O)[C@@H]1OC(F)(F)F C7H6F3NO4
H 0.1197 -0.5853 1.5708
H -0.6486 2.7043 -1.4683
F -1.4421 -2.3671 1.8571
O 2.6497 -1.8131 1.1329
C -0.7935 1.3449 0.1539
C -1.4269 2.2478 -0.8568
O -0.0308 -2.1014 0.1562
C 0.1800 0.2971 -0.3977
H -2.0578 1.6522 -1.5184
O 1.7593 1.9356 -1.3058
C 1.9987 -0.9501 0.6182
H -2.0228 3.0054 -0.3591
F -2.1545 -1.4414 0.0589
F -1.6356 -3.5344 0.0580
H 3.4778 0.3692 -0.0973
C 1.5393 0.9416 -0.6660
N 2.4923 0.1662 -0.0368
C -1.2962 -2.3567 0.5354
H -0.1888 -0.0886 -1.3488
O -0.9959 1.4138 1.3422
C 0.4766 -0.8400 0.5712

Rotational constants (GHz): 0.825, 0.510, 0.370

C(=N\c1ccccc1)/c1ccccc1, C13H11N:

25
C(=N\c1ccccc1)/c1ccccc1 C13H11N
C 0.5660 -1.2107 -1.2920
C -1.9532 0.5871 1.6731
H 2.3547 -0.9960 -0.1227
C 2.2045 -2.4397 -3.1888
H 0.4051 -2.7008 -4.3315
H 3.8062 -2.0671 -1.8093
H 0.6934 2.7008 1.5006
C -2.6848 1.2340 2.6561
C 2.7483 -1.9583 -2.0038
C 0.0737 0.4535 0.2205
C 1.9362 -1.3439 -1.0573
H -2.3083 -0.3263 1.2183
N -0.3055 -0.6197 -0.3557
H 2.8379 -2.9175 -3.9222
C -2.2046 2.4109 3.2304
H -3.6305 0.8235 2.9801
C 0.0173 -1.7233 -2.4682
C -0.2546 2.2934 1.8282
C -0.7291 1.1153 1.2526
H 1.0204 0.9388 -0.0393
C -0.9891 2.9406 2.8157
H -2.7777 2.9097 3.9990
H -0.6144 3.8526 3.2577
H -1.0484 -1.6376 -2.6248
C 0.8364 -2.3192 -3.4168

Rotational constants (GHz): 2.720, 0.279, 0.260